Calculated enthalpies of homolysis (gas phase, 298.15 K, machine-learned potential, ±0.03 eV)

C=CC(OC(C)=N)c1ccc(C(F)(F)F)cc1

bond	radicals formed	enthalpy of homolysis (eV)
C-O	C=C[CH]c1ccc(C(F)(F)F)cc1 + CC(=N)[O]	2.525
C-H	C=C[C](OC(C)=N)c1ccc(C(F)(F)F)cc1 + hydrogen atom, [H]	3.572
C-C	vinyl radical, [CH]=C + CC(=N)O[CH]c1ccc(C(F)(F)F)cc1	3.746
C-C	C=C[CH]OC(C)=N + FC(F)(F)c1cc[c]cc1	3.772
C-C	C=CC(O[C]=N)c1ccc(C(F)(F)F)cc1 + methyl radical, [CH3]	4.135
C-H	[CH2]C(=N)OC(C=C)c1ccc(C(F)(F)F)cc1 + hydrogen atom, [H]	4.186
N-H	C=CC(OC(C)=[N])c1ccc(C(F)(F)F)cc1 + hydrogen atom, [H]	4.270
C-O	C=CC([O])c1ccc(C(F)(F)F)cc1 + C[C]=N	4.302
C-H	C=[C]C(OC(C)=N)c1ccc(C(F)(F)F)cc1 + hydrogen atom, [H]	4.744
C-C	C=CC(OC(C)=N)c1cc[c]cc1 + F[C](F)F	4.808
C-H	[CH]=CC(OC(C)=N)c1ccc(C(F)(F)F)cc1 + hydrogen atom, [H]	4.851
C-H	C=CC(OC(C)=N)c1[c]cc(C(F)(F)F)cc1 + hydrogen atom, [H]	4.933
C-H	C=CC(OC(C)=N)c1c[c]c(C(F)(F)F)cc1 + hydrogen atom, [H]	4.944
C-F	C=CC(OC(C)=N)c1ccc([C](F)F)cc1 + fluorine atom, [F]	5.169

C=CC(OC(C)=N)c1ccc(C)cc1

bond	radicals formed	enthalpy of homolysis (eV)
C-O	C=C[CH]c1ccc(C)cc1 + CC(=N)[O]	2.515
C-H	C=C[C](OC(C)=N)c1ccc(C)cc1 + hydrogen atom, [H]	3.566
C-C	C=C[CH]OC(C)=N + Cc1cc[c]cc1	3.754
C-C	vinyl radical, [CH]=C + CC(=N)O[CH]c1ccc(C)cc1	3.764
C-H	[CH2]c1ccc(C(C=C)OC(C)=N)cc1 + hydrogen atom, [H]	3.904
C-C	C=CC(O[C]=N)c1ccc(C)cc1 + methyl radical, [CH3]	4.110
C-H	[CH2]C(=N)OC(C=C)c1ccc(C)cc1 + hydrogen atom, [H]	4.176
N-H	C=CC(OC(C)=[N])c1ccc(C)cc1 + hydrogen atom, [H]	4.249
C-O	C=CC([O])c1ccc(C)cc1 + C[C]=N	4.275
C-C	C=CC(OC(C)=N)c1cc[c]cc1 + methyl radical, [CH3]	4.475
C-H	C=[C]C(OC(C)=N)c1ccc(C)cc1 + hydrogen atom, [H]	4.737
C-H	[CH]=CC(OC(C)=N)c1ccc(C)cc1 + hydrogen atom, [H]	4.847
C-H	C=CC(OC(C)=N)c1c[c]c(C)cc1 + hydrogen atom, [H]	4.878
C-H	C=CC(OC(C)=N)c1[c]cc(C)cc1 + hydrogen atom, [H]	4.912

C=CC(OC(C)=N)c1ccc(Cl)cc1

bond	radicals formed	enthalpy of homolysis (eV)
C-O	C=C[CH]c1ccc(Cl)cc1 + CC(=N)[O]	2.524
C-H	C=C[C](OC(C)=N)c1ccc(Cl)cc1 + hydrogen atom, [H]	3.445
C-C	C=C[CH]OC(C)=N + Clc1cc[c]cc1	3.782
C-C	vinyl radical, [CH]=C + CC(=N)O[CH]c1ccc(Cl)cc1	3.867
C-C	C=CC(O[C]=N)c1ccc(Cl)cc1 + methyl radical, [CH3]	4.127
C-H	[CH2]C(=N)OC(C=C)c1ccc(Cl)cc1 + hydrogen atom, [H]	4.213
C-Cl	C=CC(OC(C)=N)c1cc[c]cc1 + chlorine atom, [Cl]	4.215
N-H	C=CC(OC(C)=[N])c1ccc(Cl)cc1 + hydrogen atom, [H]	4.263
C-O	C=CC([O])c1ccc(Cl)cc1 + C[C]=N	4.298
C-H	C=[C]C(OC(C)=N)c1ccc(Cl)cc1 + hydrogen atom, [H]	4.770
C-H	[CH]=CC(OC(C)=N)c1ccc(Cl)cc1 + hydrogen atom, [H]	4.852
C-H	C=CC(OC(C)=N)c1[c]cc(Cl)cc1 + hydrogen atom, [H]	4.917
C-H	C=CC(OC(C)=N)c1c[c]c(Cl)cc1 + hydrogen atom, [H]	4.956